Conformers of CCc1cccc(OC(C)=O)c1, calculated (isolated molecules, atoms numbered as in the SMILES, hydrogens last, from a machine-learned potential, ±0.1 kcal/mol)

conformer	shape	energy above the lowest (kcal/mol)
1	C1-C2-C3-C4 -91°; C6-C7-O8-C9 117°; C7-O8-C9-C10 180°	0.00
2	C1-C2-C3-C4 -88°; C6-C7-O8-C9 -118°; C7-O8-C9-C10 -180°	0.14
3	C1-C2-C3-C4 88°; C6-C7-O8-C9 67°; C7-O8-C9-C10 -180°	0.19
4	C1-C2-C3-C4 -15°; C6-C7-O8-C9 -111°; C7-O8-C9-C10 -179°	0.97
5	C1-C2-C3-C4 88°; C6-C7-O8-C9 92°; C7-O8-C9-C10 -1°	3.71